Reaction energies, calculated (gas phase, 298.15 K, ±0.7 kcal/mol)

| reaction | reaction enthalpy (kcal/mol) |
| --- | --- |
| CC(C)C1COC(N=[N+]=[N-])C1 + C#C (acetylene) -> CC(C)C1COC(n2ccnn2)C1 | -64.2 |
| CC(C)C1COC(OO)C1 + CSC (dimethyl sulfide) -> CC(C)C1COC(O)C1 + CS(C)=O (dimethyl sulfoxide) | -44.7 |
| CC(C)C1COC(OP(=O)(O)O)C1 + ClCl (chlorine) -> CC(CCl)C1COC(OP(=O)(O)O)C1 + Cl (hydrogen chloride) | -26.3 |
| CC(C)C1COC(OS(C)(=O)=O)C1 + N (ammonia) -> CC(C)C1COC(N)C1 + CS(=O)(=O)O | 4.2 |
| CC(C)C1COC(P(=O)(O)O)C1 + ClCl (chlorine) -> CC(C)C1COC(P(=O)(O)O)C1Cl + Cl (hydrogen chloride) | -29.6 |
| CC(C)C1COC(S(C)(=O)=O)C1 + C (methane) -> CC1COC(S(C)(=O)=O)C1 + CCC (propane) | 4.5 |
| CC(C)C1COC(c2ccccc2)C1 + ClCl (chlorine) -> CC(C)(Cl)C1COC(c2ccccc2)C1 + Cl (hydrogen chloride) | -32.9 |
| CC1CC(Br)CO1 + Cl (hydrogen chloride) -> CC1CC(Cl)CO1 + Br (hydrogen bromide) | 1.7 |